Calculated positions (Å), a relaxed molecule. Atoms in the order of the SMILES, hydrogens last

31
C12H16O3
C -2.345 0.864 -1.282
C -2.482 -0.014 -0.072
O -2.968 0.402 0.963
C -2.066 -1.467 -0.202
C -0.945 -1.917 0.748
C -1.196 -1.543 2.211
O -2.509 -1.849 2.632
C 0.407 -1.405 0.296
O 0.325 0.011 0.231
C 1.415 0.694 -0.217
C 2.613 0.096 -0.596
C 3.662 0.898 -1.044
C 3.527 2.275 -1.115
C 2.324 2.863 -0.727
C 1.272 2.081 -0.279
H -2.671 1.873 -1.052
H -1.308 0.868 -1.619
H -2.951 0.454 -2.091
H -2.955 -2.058 0.022
H -1.773 -1.682 -1.231
H -0.907 -3.008 0.683
H -0.977 -0.485 2.362
H -0.516 -2.120 2.838
H -3.051 -1.119 2.311
H 1.191 -1.701 1.001
H 0.661 -1.806 -0.691
H 2.743 -0.974 -0.545
H 4.592 0.428 -1.337
H 4.347 2.887 -1.460
H 2.206 3.937 -0.769
H 0.335 2.521 0.034

Bonds of each atom but hydrogen, with their lengths:
C1: C2 1.501, H16 1.085, H17 1.090, H18 1.091
C2: C1 1.501, O3 1.217, C4 1.517
O3: C2 1.217
C4: C2 1.517, C5 1.537, H19 1.091, H20 1.091
C5: C4 1.537, C6 1.531, C8 1.515, H21 1.094
C6: C5 1.531, O7 1.412, H22 1.091, H23 1.090
O7: C6 1.412, H24 0.964
C8: C5 1.515, O9 1.420, H25 1.095, H26 1.095
O9: C8 1.420, C10 1.362
C10: O9 1.362, C11 1.392, C15 1.396
C11: C10 1.392, C12 1.394, H27 1.079
C12: C11 1.394, C13 1.385, H28 1.082
C13: C12 1.385, C14 1.394, H29 1.080
C14: C13 1.394, C15 1.385, H30 1.081
C15: C10 1.396, C14 1.385, H31 1.081

Double bond: C2=O3
Aromatic bonds: C10:C11, C10:C15, C11:C12, C12:C13, C13:C14, C14:C15

C5 [C@H]: H21, C6, C8 anticlockwise seen from C4

SMILES: CC(=O)C[C@H](CO)COc1ccccc1